Calculated conformers (gas phase, atoms numbered as in the SMILES, hydrogens last, machine-learned potential, ±0.1 kcal/mol):

C=C[C@H](S/C=C/S(C)(=O)=O)C(C)(C)C

conformer: shape | ΔE (kcal/mol)
- 1: C1-C2-C3-S4 -113°; C2-C3-S4-C5 66°; C3-S4-C5-C6 173°; C5-C6-S7-C8 -110°; C2-C3-C11-C12 -175° | 0.00
- 2: C1-C2-C3-S4 -114°; C2-C3-S4-C5 65°; C3-S4-C5-C6 180°; C5-C6-S7-C8 112°; C2-C3-C11-C12 64° | 0.19
- 3: C1-C2-C3-S4 -120°; C2-C3-S4-C5 145°; C3-S4-C5-C6 172°; C5-C6-S7-C8 -109°; C2-C3-C11-C12 58° | 1.63
- 4: C1-C2-C3-S4 15°; C2-C3-S4-C5 67°; C3-S4-C5-C6 -175°; C5-C6-S7-C8 111°; C2-C3-C11-C12 69° | 1.90
- 5: C1-C2-C3-S4 -105°; C2-C3-S4-C5 -48°; C3-S4-C5-C6 178°; C5-C6-S7-C8 -113°; C2-C3-C11-C12 -53° | 2.28

CC(=O)C1CCCCCC1

- 1: C1-C2-C4-C5 147° | 0.00
- 2: C1-C2-C4-C5 -158° | 0.42
- 3: C1-C2-C4-C5 52° | 0.57
- 4: C1-C2-C4-C5 62° | 0.75
- 5: C1-C2-C4-C5 43° | 1.00

O/N=C\c1cccc(NO)c1

- 1: H12-O1-N2-C3 -180°; N2-C3-C4-C5 -179°; C7-C8-N9-O10 29°; C8-N9-O10-H18 -124° | 0.00
- 2: H12-O1-N2-C3 -180°; N2-C3-C4-C5 -2°; C7-C8-N9-O10 -156°; C8-N9-O10-H18 -123° | 0.35
- 3: H12-O1-N2-C3 180°; N2-C3-C4-C5 178°; C7-C8-N9-O10 157°; C8-N9-O10-H18 120° | 0.42
- 4: H12-O1-N2-C3 180°; N2-C3-C4-C5 0°; C7-C8-N9-O10 29°; C8-N9-O10-H18 -123° | 0.53
- 5: H12-O1-N2-C3 180°; N2-C3-C4-C5 178°; C7-C8-N9-O10 -30°; C8-N9-O10-H18 -54° | 2.47

19
O/N=C\c1cccc(NO)c1 conformer 1, 0.00 kcal/mol
O -3.2564 0.1409 -0.1325
N -3.0675 1.2943 0.6363
C -1.8357 1.5522 0.8786
C -0.5804 0.8878 0.5142
C 0.5900 1.4863 1.0028
C 1.8291 0.9350 0.7226
C 1.9347 -0.2161 -0.0508
C 0.7776 -0.8119 -0.5408
N 0.8246 -1.9322 -1.4011
O 1.9865 -2.7211 -1.1770
C -0.4756 -0.2703 -0.2594
H -4.2120 0.1156 -0.2150
H -1.7312 2.4497 1.4770
H 0.5172 2.3811 1.6057
H 2.7252 1.3995 1.1089
H 2.8954 -0.6575 -0.2627
H 0.0407 -2.5448 -1.2166
H 2.3996 -2.7439 -2.0430
H -1.3618 -0.7447 -0.6470

19
O/N=C\c1cccc(NO)c1 conformer 2, 0.35 kcal/mol
O 1.9872 -2.5029 1.8148
N 2.5785 -2.1318 0.6039
C 1.9063 -1.2566 -0.0478
C 0.6424 -0.5613 0.2204
C -0.1757 -0.7614 1.3375
C -1.3549 -0.0337 1.4559
C -1.7318 0.8869 0.4909
C -0.9163 1.0931 -0.6220
N -1.2855 2.1002 -1.5432
O -0.7321 1.8634 -2.8313
C 0.2593 0.3707 -0.7547
H 2.6167 -3.1431 2.1525
H 2.3965 -0.9953 -0.9783
H 0.1006 -1.4724 2.0944
H -1.9920 -0.1913 2.3147
H -2.6503 1.4493 0.5990
H -2.2886 2.0967 -1.6769
H -0.2358 2.6669 -3.0021
H 0.8755 0.5228 -1.6278

19
O/N=C\c1cccc(NO)c1 conformer 3, 0.42 kcal/mol
O -3.0096 0.4829 -0.4839
N -2.7502 1.6862 0.1784
C -1.5242 1.8296 0.5230
C -0.3313 0.9904 0.3666
C 0.8602 1.5384 0.8541
C 2.0491 0.8279 0.7644
C 2.0650 -0.4335 0.1905
C 0.8806 -0.9852 -0.2994
N 0.9605 -2.2371 -0.9517
O -0.2824 -2.9245 -0.9441
C -0.3157 -0.2842 -0.2152
H -3.9512 0.5518 -0.6535
H -1.3652 2.7750 1.0285
H 0.8497 2.5205 1.3067
H 2.9653 1.2545 1.1467
H 2.9904 -0.9898 0.1143
H 1.6056 -2.8454 -0.4645
H -0.4773 -3.0263 -1.8782
H -1.2195 -0.7311 -0.5828

19
O/N=C\c1cccc(NO)c1 conformer 4, 0.53 kcal/mol
O -0.0772 -0.8353 -3.6471
N -1.3329 -0.3764 -3.2425
C -1.3952 -0.0842 -1.9964
C -0.4138 -0.1306 -0.9067
C 0.9189 -0.5500 -1.0219
C 1.7371 -0.5270 0.0990
C 1.2688 -0.1021 1.3372
C -0.0536 0.3114 1.4562
N -0.6169 0.6747 2.7015
O 0.3659 1.1937 3.5892
C -0.8822 0.2978 0.3390
H -0.2203 -1.0012 -4.5812
H -2.3836 0.2672 -1.7240
H 1.3040 -0.8801 -1.9693
H 2.7666 -0.8435 0.0070
H 1.9180 -0.0758 2.1978
H -1.2854 1.4240 2.5752
H 0.2935 0.6144 4.3511
H -1.9117 0.6229 0.4360

C#CC[C@H](N[SiH3])C(=O)O

- 1: C2-C3-C4-N5 53°; C3-C4-N5-Si6 100°; C3-C4-C7-O8 -44°; C4-C7-O9-H18 -3° | 0.00
- 2: C2-C3-C4-N5 61°; C3-C4-N5-Si6 153°; C3-C4-C7-O8 119°; C4-C7-O9-H18 179° | 0.11
- 3: C2-C3-C4-N5 -63°; C3-C4-N5-Si6 118°; C3-C4-C7-O8 104°; C4-C7-O9-H18 177° | 1.12
- 4: C2-C3-C4-N5 -179°; C3-C4-N5-Si6 146°; C3-C4-C7-O8 63°; C4-C7-O9-H18 -180° | 1.17
- 5: C2-C3-C4-N5 -59°; C3-C4-N5-Si6 140°; C3-C4-C7-O8 -66°; C4-C7-O9-H18 3° | 1.31

18
C#CC[C@H](N[SiH3])C(=O)O conformer 1, 0.00 kcal/mol
C -0.3302 -2.7749 1.1320
C 0.4375 -1.9493 0.7051
C 1.2936 -0.8910 0.1752
C 0.4610 0.1609 -0.5685
N -0.6406 0.6956 0.2209
Si -0.4938 2.2327 1.0048
C -0.0284 -0.4142 -1.9068
O 0.6843 -1.0499 -2.6325
O -1.2926 -0.1132 -2.2087
H -0.9791 -3.5301 1.5008
H 2.0227 -1.3104 -0.5159
H 1.8290 -0.4109 0.9946
H 1.1285 0.9818 -0.8444
H -1.0827 -0.0405 0.7602
H 0.5947 2.2842 2.0056
H -0.1987 3.2267 -0.0419
H -1.7785 2.5094 1.6662
H -1.6266 0.3931 -1.4466

18
C#CC[C@H](N[SiH3])C(=O)O conformer 2, 0.11 kcal/mol
C -0.8767 1.2421 2.7219
C -0.0928 1.2911 1.8080
C 0.8246 1.2867 0.6714
C 0.5232 0.1156 -0.2823
N -0.8031 0.2101 -0.8269
Si -1.2168 -0.4694 -2.3526
C 0.7666 -1.2052 0.4397
O -0.0594 -2.0494 0.6480
O 2.0532 -1.3162 0.8331
H -1.5572 1.2125 3.5362
H 1.8522 1.2200 1.0257
H 0.7133 2.2108 0.1064
H 1.2507 0.1687 -1.0963
H -1.5040 0.1619 -0.1002
H -1.0756 -1.9391 -2.4483
H -2.6166 -0.1028 -2.6238
H -0.3077 0.1238 -3.3543
H 2.1262 -2.1611 1.2943

18
C#CC[C@H](N[SiH3])C(=O)O conformer 3, 1.12 kcal/mol
C -0.2042 -3.0611 -0.6321
C -0.1210 -2.1610 0.1645
C -0.0425 -1.0512 1.1070
C -0.2335 0.3051 0.3911
N 0.8067 0.5685 -0.5664
Si 0.5402 0.7676 -2.2493
C -0.2664 1.3849 1.4554
O 0.6406 2.1349 1.7001
O -1.4236 1.3779 2.1420
H -0.2719 -3.8568 -1.3311
H 0.9356 -1.0481 1.5913
H -0.8018 -1.1709 1.8807
H -1.2099 0.2875 -0.0965
H 1.5994 1.0261 -0.1412
H -0.0788 2.0619 -2.6232
H 1.8496 0.6749 -2.9174
H -0.3723 -0.2995 -2.6966
H -1.3462 2.0594 2.8218

18
C#CC[C@H](N[SiH3])C(=O)O conformer 4, 1.17 kcal/mol
C -1.7767 2.9436 0.7852
C -0.8731 2.1586 0.9222
C 0.1990 1.1754 1.0462
C -0.0126 -0.0397 0.1357
N 1.0683 -0.9887 0.3067
Si 0.8438 -2.6912 0.2023
C -0.0703 0.4286 -1.3100
O 0.8494 0.9656 -1.8701
O -1.2414 0.1550 -1.9048
H -2.5686 3.6417 0.6746
H 0.2707 0.8168 2.0720
H 1.1531 1.6350 0.7832
H -0.9575 -0.5209 0.3865
H 1.9494 -0.6070 -0.0067
H 0.4734 -3.1924 -1.1410
H 2.1158 -3.3158 0.6024
H -0.2484 -3.0496 1.1263
H -1.1744 0.4852 -2.8108

CN(C)C/N=C\Cc1ccccc1

- 1: C1-N2-C4-N5 -62°; N2-C4-N5-C6 178°; N5-C6-C7-C8 -121°; C6-C7-C8-C9 -107° | 0.00
- 2: C1-N2-C4-N5 -62°; N2-C4-N5-C6 -75°; N5-C6-C7-C8 122°; C6-C7-C8-C9 -76° | 0.08
- 3: C1-N2-C4-N5 62°; N2-C4-N5-C6 179°; N5-C6-C7-C8 104°; C6-C7-C8-C9 -103° | 0.22
- 4: C1-N2-C4-N5 -62°; N2-C4-N5-C6 -173°; N5-C6-C7-C8 90°; C6-C7-C8-C9 -114° | 0.35

N#C[C@H]1C[C@H]2CCS[C@H]2C1

- 1: differs in other angles | 0.00
- 2: differs in other angles | 1.07